Calculated geometry and vibrations (isolated molecules, Å, at the energy minimum):

N#CN1CO[C@H](/C=N/O)[C@H]2C[C@H](CCO)CCO[C@H]21, C12H19N3O4:

Vibrational wavenumbers, cm⁻¹: 30, 44, 48, 58, 72, 100, 121, 138, 155, 191, 197, 206, 241, 257, 280, 297, 312, 336, 350, 391, 402, 418, 434, 461, 487, 519, 533, 546, 561, 614, 630, 662, 707, 757, 841, 857, 894, 905, 931, 939, 953, 968, 986, 1019, 1030, 1050, 1062, 1089, 1099, 1101, 1107, 1139, 1141, 1156, 1171, 1182, 1202, 1221, 1238, 1251, 1259, 1265, 1272, 1278, 1295, 1306, 1316, 1333, 1341, 1360, 1370, 1380, 1387, 1398, 1410, 1413, 1417, 1426, 1446, 1457, 1459, 1480, 1493, 1512, 1524, 1532, 1534, 1708, 2281, 3010, 3011, 3022, 3026, 3035, 3038, 3041, 3047, 3050, 3059, 3074, 3080, 3084, 3086, 3096, 3129, 3147, 3843, 3862
Zero-point energy: 840 kJ/mol
Entropy at 298.15 K (vibrations below 60 cm^-1 counted as 60): 581.7 J/(mol K)
Rotational constants (GHz): 0.379, 0.304, 0.192

38
N#CN1CO[C@H](/C=N/O)[C@H]2C[C@H](CCO)CCO[C@H]21 C12H19N3O4
H 0.9188 3.5881 -2.7018
H -1.6803 0.4557 -0.5247
H 1.0599 0.6178 3.5335
H 0.1821 -2.3228 -1.6191
H 1.2872 -1.2377 0.0211
H 1.9378 0.1262 -1.8375
H -2.1381 -2.2577 2.0167
C 0.8692 1.8970 -1.3855
C -3.7606 -0.4711 0.5732
C -0.1547 0.0386 0.9468
H 1.9366 0.2915 0.5423
H 1.6569 2.3207 -0.7582
C 1.0972 -0.3673 3.0742
H -1.3523 -2.0272 -2.4380
C -0.1254 -0.2826 -2.2292
C -0.6428 -1.6153 -1.7197
C -1.4322 -0.3269 0.1903
H -0.9653 0.4015 -2.3672
N -4.8269 -0.5000 0.1136
O -1.3171 -1.5770 -0.4508
H 2.3430 2.5214 -4.1704
H -3.1815 -1.1393 2.9512
H 0.2608 -0.4674 -3.2333
O 3.0597 -0.5450 4.0470
N 2.0877 -1.1467 3.2435
C -0.0305 -0.8176 2.2118
C 0.9821 0.3728 -1.3726
O 2.2388 2.1057 -3.3138
C 1.0724 -0.1674 0.0589
C 0.9846 2.4994 -2.7702
C -2.3096 -1.2160 2.3093
H -0.2460 1.0841 1.2543
O -1.2111 -0.7193 3.0053
H 0.1671 2.1526 -3.4089
N -2.5402 -0.3873 1.1227
H 0.1331 -1.8622 1.9260
H 3.7278 -1.2303 4.1172
H -0.0881 2.2114 -0.9580

N#CN1CO[C@H](/C=N/O)[C@H]2C[C@@H](CCO)CCO[C@@H]21, C12H19N3O4:

Vibrational wavenumbers, cm⁻¹: 24, 39, 48, 57, 80, 102, 123, 146, 162, 171, 191, 211, 241, 254, 290, 316, 323, 342, 352, 366, 387, 422, 431, 443, 474, 504, 515, 530, 574, 596, 630, 669, 740, 789, 824, 857, 875, 913, 934, 940, 955, 974, 1009, 1023, 1039, 1048, 1054, 1082, 1095, 1106, 1113, 1127, 1134, 1144, 1168, 1187, 1194, 1203, 1222, 1242, 1250, 1266, 1276, 1279, 1300, 1327, 1329, 1341, 1359, 1371, 1375, 1384, 1394, 1398, 1400, 1407, 1414, 1420, 1424, 1430, 1458, 1475, 1489, 1503, 1505, 1518, 1523, 1707, 2284, 2995, 2998, 3002, 3013, 3016, 3024, 3026, 3028, 3033, 3038, 3069, 3076, 3083, 3105, 3117, 3132, 3162, 3839, 3848
Zero-point energy: 839 kJ/mol
Entropy at 298.15 K (vibrations below 60 cm^-1 counted as 60): 580.3 J/(mol K)
Rotational constants (GHz): 0.393, 0.314, 0.204

38
N#CN1CO[C@H](/C=N/O)[C@H]2C[C@@H](CCO)CCO[C@@H]21 C12H19N3O4
H 2.8935 -2.8899 -3.3061
C -0.3385 -0.4197 -2.1224
H 1.1979 -1.0787 0.0677
C -1.2478 2.0551 1.6818
H 0.8449 -2.2192 2.6513
H 3.4791 -1.2826 2.8835
H -3.1693 0.6518 -3.3205
H 0.7352 2.3837 0.8732
O 1.6568 -2.0807 3.1413
H 0.6466 2.2704 2.6126
C 0.3407 -1.7231 -2.3692
C -2.2788 0.7331 -2.7072
C 0.6722 0.3598 1.5918
O -1.9490 1.1331 0.8584
C -1.4861 1.0438 -0.4483
O 2.0154 -3.0239 -2.9424
H -1.6598 1.8892 2.6743
N 1.5342 -1.7195 -2.8091
C 2.0379 0.1709 2.2587
H -1.6761 1.5918 -3.0186
C -0.6045 -0.1899 -0.6239
H 0.3023 0.3866 -2.5021
H 2.7884 0.7521 1.7120
H -0.0673 -0.2382 2.1345
H -0.9508 1.9516 -0.7541
C -3.6542 0.1588 -0.8825
C 0.7232 -0.0987 0.1293
N -2.6657 0.9660 -1.3259
H -0.1928 -2.6475 -2.1614
N -4.5416 -0.5029 -0.5354
C 0.2598 1.8333 1.6898
H 1.3911 0.5841 -0.4098
O -1.5505 -0.4553 -2.8670
H 2.6840 -1.7074 1.3784
H -1.4868 3.0786 1.3775
C 2.5223 -1.2658 2.3652
H 1.9891 0.5804 3.2697
H -1.1948 -1.0311 -0.2454

CC(C)(C)[C@H]1CN=NN1, C6H13N3:

Vibrational wavenumbers, cm⁻¹: 92, 134, 218, 237, 258, 276, 289, 342, 345, 387, 453, 463, 564, 604, 734, 841, 867, 884, 950, 953, 960, 962, 986, 1011, 1041, 1043, 1066, 1096, 1194, 1246, 1250, 1294, 1300, 1313, 1371, 1399, 1408, 1418, 1436, 1484, 1487, 1490, 1495, 1516, 1519, 1524, 1574, 3026, 3030, 3035, 3061, 3075, 3099, 3104, 3107, 3110, 3113, 3115, 3137, 3599
Zero-point energy: 511 kJ/mol
Entropy at 298.15 K (vibrations below 60 cm^-1 counted as 60): 385.2 J/(mol K)
Rotational constants (GHz): 2.833, 1.336, 1.212

22
CC(C)(C)[C@H]1CN=NN1 C6H13N3
N 0.2398 -0.2113 -2.7409
C -0.4527 1.5161 -0.0824
N 1.6728 -0.4064 -1.1090
H -1.7980 0.2422 1.9414
N 1.3687 0.1317 -2.3472
H 0.4740 1.0217 2.4604
H -1.4505 -0.7719 -1.6168
H 1.1652 -0.5719 2.1460
H -2.1787 -0.5729 0.4291
C 0.8903 0.3781 1.6852
C 0.4355 -0.8355 -0.4512
H -0.3562 -2.0878 -2.0568
H 0.4321 1.9609 -0.5384
C -0.4060 -1.0555 -1.7088
H -0.8257 2.2094 0.6720
C -1.3999 -0.4252 1.1770
H 1.8006 0.8594 1.3247
C -0.1325 0.1719 0.5674
H 2.3110 0.1923 -0.6089
H -1.2150 1.4206 -0.8554
H 0.6173 -1.7778 0.0663
H -1.1919 -1.3883 1.6461

CP(C)[C@]1(C(=O)Nc2cnsn2)CCCC[C@H]1C(F)F, C12H18F2N3OPS:

Vibrational wavenumbers, cm⁻¹: 24, 40, 54, 58, 80, 98, 106, 135, 165, 179, 201, 212, 225, 238, 248, 251, 272, 289, 313, 319, 332, 352, 358, 368, 439, 490, 500, 527, 533, 568, 626, 660, 691, 700, 717, 726, 741, 758, 808, 815, 818, 834, 847, 868, 875, 887, 903, 903, 923, 938, 969, 972, 992, 1024, 1053, 1082, 1093, 1103, 1126, 1164, 1177, 1194, 1210, 1235, 1255, 1299, 1317, 1318, 1325, 1331, 1343, 1370, 1372, 1385, 1399, 1407, 1420, 1431, 1434, 1465, 1468, 1482, 1487, 1490, 1496, 1498, 1504, 1516, 1584, 1712, 3006, 3027, 3032, 3037, 3046, 3054, 3072, 3079, 3090, 3102, 3109, 3114, 3120, 3126, 3134, 3135, 3276, 3639
Zero-point energy: 794 kJ/mol
Entropy at 298.15 K (vibrations below 60 cm^-1 counted as 60): 607.6 J/(mol K)
Rotational constants (GHz): 0.469, 0.181, 0.163

38
CP(C)[C@]1(C(=O)Nc2cnsn2)CCCC[C@H]1C(F)F C12H18F2N3OPS
H -3.2310 -1.4355 1.0530
H 1.6697 1.9964 1.2793
H 0.4995 1.6299 -2.4650
C -0.7566 -0.1355 1.5849
P -0.3123 2.0132 -0.1846
N 2.5412 -1.9374 -3.0324
F -0.9117 -1.7619 3.2845
H -3.5323 -0.5176 -1.2173
C 0.7808 2.6145 1.1580
C 0.8809 2.1364 -1.5794
H 1.0767 3.6296 0.8906
N 1.2633 -0.9957 -1.3401
C 1.0375 -0.3974 -0.1298
C -1.4188 -0.4289 -0.8755
C -3.2084 -0.3547 0.9133
H 0.2366 2.6695 2.0994
H -4.2075 0.0190 1.1401
H 1.8707 1.7481 -1.3351
C 2.4931 -1.4342 -1.8132
C 3.7533 -1.4129 -1.1430
H -2.4431 0.0253 2.9038
H -1.3565 -1.5187 -0.8912
C -0.3649 0.1275 0.1072
H 0.6068 -1.7905 2.0095
H -0.0924 0.4554 2.2172
H -1.2009 -0.0694 -1.8871
C -2.8504 -0.0190 -0.5276
S 4.0901 -2.3567 -3.3060
C -2.2039 0.2756 1.8717
N 4.7298 -1.9055 -1.8827
F -1.0804 -2.4909 1.2316
H -2.9639 1.0549 -0.6828
H -2.2690 1.3631 1.7843
H 3.9292 -1.0475 -0.1475
H 0.9732 3.1949 -1.8223
H 0.4965 -1.1200 -1.9779
C -0.4556 -1.5629 2.0184
O 1.9308 -0.2603 0.6933

COC(CC#N)(Cc1cccs1)OC, C10H13NO2S:

Vibrational wavenumbers, cm⁻¹: 35, 55, 76, 87, 102, 115, 145, 176, 200, 222, 261, 270, 308, 344, 371, 385, 400, 478, 489, 557, 584, 613, 666, 711, 719, 766, 777, 851, 858, 871, 914, 920, 965, 1040, 1068, 1074, 1097, 1102, 1153, 1180, 1186, 1187, 1200, 1222, 1226, 1246, 1289, 1314, 1345, 1373, 1401, 1462, 1469, 1476, 1480, 1482, 1508, 1513, 1520, 1524, 1578, 2301, 3028, 3033, 3062, 3078, 3101, 3105, 3118, 3136, 3149, 3151, 3208, 3225, 3253
Zero-point energy: 568 kJ/mol
Entropy at 298.15 K (vibrations below 60 cm^-1 counted as 60): 507.0 J/(mol K)
Rotational constants (GHz): 0.906, 0.490, 0.389

27
COC(CC#N)(Cc1cccs1)OC C10H13NO2S
H 3.6722 2.2267 2.0942
O -1.7308 -1.2231 -0.7910
H -2.2057 1.1865 -0.4264
C 3.1481 1.7129 1.3062
H -1.4582 -2.8612 0.4600
C 3.2714 1.8890 -0.0413
H 3.9472 2.5994 -0.4911
C -0.8040 -0.4174 -0.1116
S 1.9807 0.5184 1.6857
C -0.8096 1.2223 -1.9680
H -0.7372 -3.0147 -1.1619
H -2.4965 -3.0762 -0.9664
C -1.1405 1.0109 -0.5618
H -3.0003 -0.6082 1.2577
C -2.1770 -0.1866 1.8345
C 0.6451 -0.7952 -0.4268
H 0.7363 -0.9148 -1.5064
H 0.8426 -1.7593 0.0415
O -0.9227 -0.5541 1.2808
C 2.4091 1.0300 -0.7772
C -1.5826 -2.6220 -0.5963
H -0.5783 1.7204 0.0440
N -0.5217 1.3804 -3.0762
C 1.6475 0.2208 0.0218
H 2.3447 1.0089 -1.8553
H -2.2852 0.8979 1.8899
H -2.1946 -0.5918 2.8414

C=CCC/C(=N/C)OC(C)=O, C8H13NO2:

Vibrational wavenumbers, cm⁻¹: 38, 74, 86, 94, 111, 114, 144, 161, 214, 247, 303, 335, 373, 406, 459, 541, 581, 626, 647, 691, 823, 857, 904, 935, 947, 972, 1019, 1033, 1040, 1058, 1068, 1127, 1139, 1146, 1200, 1243, 1248, 1288, 1324, 1356, 1382, 1407, 1439, 1460, 1477, 1478, 1486, 1487, 1493, 1517, 1694, 1759, 1821, 3030, 3032, 3042, 3065, 3088, 3108, 3130, 3133, 3134, 3142, 3146, 3181, 3234
Zero-point energy: 528 kJ/mol
Entropy at 298.15 K (vibrations below 60 cm^-1 counted as 60): 467.9 J/(mol K)
Rotational constants (GHz): 1.421, 1.015, 0.697

24
C=CCC/C(=N/C)OC(C)=O C8H13NO2
H -2.7341 -0.8865 -0.2568
H -1.4618 -2.7693 0.9491
C -0.1267 -1.9616 -0.4991
H 3.8850 -0.2791 -1.3985
C -2.3414 0.1901 1.4903
H -0.3768 -1.5590 1.6149
C -0.3509 2.5802 -0.3934
N 2.1090 -1.0449 -0.6650
H 3.3474 0.4100 0.1339
H -1.3860 2.3594 -0.6442
H -0.7671 -2.0068 -1.3837
C 0.3315 1.3213 0.0388
C -2.0946 -0.7832 0.6150
H -1.7172 0.3291 2.3632
O 0.2556 0.3811 -0.9413
C -1.0014 -1.7978 0.7531
H 2.5709 0.9148 -1.3750
H 0.4388 -2.8880 -0.4421
C 3.0166 0.0700 -0.8463
H 0.1346 2.9715 -1.2853
O 0.8761 1.1339 1.0912
C 0.8674 -0.8635 -0.6819
H -3.1704 0.8703 1.3544
H -0.3045 3.3080 0.4085